Bonds broken and formed (computed, gas phase, 298.15 K, bond dissociation enthalpies in kcal/mol, machine-learned potential, ±0.6 kcal/mol)

CN(C)c1ncccc1C=O + chloromethane, CCl -> methane, C + CN(C)c1nccc(Cl)c1C=O; broken H-C in CN(C)c1ncccc1C=O 112.1, C-Cl in chloromethane, CCl 83.6; formed H-C in methane, C 104.7, C-Cl in CN(C)c1nccc(Cl)c1C=O 93.7; ΔH 195.7 - 198.4 = -2.7 kcal/mol

COC(=O)c1cccnc1C#N + hydrogen, [H][H] -> 3-methoxycarbonylpyridine, COC(=O)c1cccnc1 + hydrogen cyanide, C#N; broken C-C in COC(=O)c1cccnc1C#N 123.2, H-H in hydrogen, [H][H] 104.1; formed C-H in 3-methoxycarbonylpyridine, COC(=O)c1cccnc1 108.2, C-H in hydrogen cyanide, C#N 126.3; ΔH 227.3 - 234.5 = -7.2 kcal/mol

COC(=O)c1cccnc1Cc1ccccc1 + hydrogen fluoride, F -> fluorobenzene, Fc1ccccc1 + COC(=O)c1cccnc1C; broken C-C in COC(=O)c1cccnc1Cc1ccccc1 92.4, F-H in hydrogen fluoride, F 136.3; formed C-F in fluorobenzene, Fc1ccccc1 126.6, C-H in COC(=O)c1cccnc1C 91.2; ΔH 228.7 - 217.8 = 10.9 kcal/mol

COC(=O)c1cccnc1Cl + chloromethane, CCl -> Cc1cccnc1Cl + COC(=O)Cl; broken C-C in COC(=O)c1cccnc1Cl 103.7, C-Cl in chloromethane, CCl 83.6; formed C-C in Cc1cccnc1Cl 106.1, C-Cl in COC(=O)Cl 86.0; ΔH 187.3 - 192.1 = -4.8 kcal/mol